# Calculated vibrations (gas phase, harmonic)

## COC(C)(OC)C(=O)O, C5H10O4

Vibrational wavenumbers, cm⁻¹: 47, 92, 114, 166, 189, 210, 238, 261, 304, 339, 393, 422, 505, 553, 657, 701, 752, 771, 902, 920, 1095, 1098, 1156, 1166, 1186, 1189, 1206, 1229, 1240, 1302, 1410, 1412, 1473, 1479, 1490, 1501, 1508, 1511, 1518, 1526, 1853, 3032, 3042, 3062, 3103, 3118, 3148, 3157, 3160, 3165, 3690
Zero-point energy: 98.3 kcal/mol
Entropy at 298.15 K (vibrations below 60 cm^-1 counted as 60): 412.5 J/(mol K)
Rotational constants (GHz): 2.090, 1.441, 1.318

## COC(C)(OC)C(C)=O, C6H12O3

Vibrational wavenumbers, cm⁻¹: 31, 94, 106, 162, 164, 190, 200, 221, 266, 285, 331, 391, 398, 466, 526, 608, 634, 712, 885, 914, 979, 1017, 1094, 1101, 1142, 1172, 1185, 1187, 1200, 1228, 1240, 1318, 1395, 1403, 1466, 1470, 1474, 1477, 1489, 1499, 1503, 1512, 1522, 1528, 1785, 3031, 3035, 3056, 3057, 3102, 3107, 3129, 3143, 3147, 3152, 3154, 3168
Zero-point energy: 111.9 kcal/mol
Entropy at 298.15 K (vibrations below 60 cm^-1 counted as 60): 426.9 J/(mol K)
Rotational constants (GHz): 2.016, 1.480, 1.241